Bonds broken and formed, computed (gas phase, 298.15 K, bond dissociation enthalpies in kcal/mol, ±0.6 kcal/mol):

N#CCOc1cccc(C2CC2)c1 + hydrogen ([H][H]) → N#CCO + cyclopropylbenzene (c1ccc(C2CC2)cc1); broken O-C in N#CCOc1cccc(C2CC2)c1 102.8, H-H in hydrogen ([H][H]) 104.1; formed O-H in N#CCO 107.3, C-H in cyclopropylbenzene (c1ccc(C2CC2)cc1) 112.4; ΔH 206.9 - 219.7 = -12.8 kcal/mol